Bonds broken and formed, computed (isolated molecules, 298.15 K, bond dissociation enthalpies in kJ/mol, from a machine-learned potential, ±2 kJ/mol)

ClN1CCC(Br)C1 + ammonia (N) -> NC1CCN(Cl)C1 + hydrogen bromide (Br); broken C-Br in ClN1CCC(Br)C1 285.2, N-H in ammonia (N) 448.6; formed C-N in NC1CCN(Cl)C1 355.2, Br-H in hydrogen bromide (Br) 364.7; ΔH 733.8 - 719.9 = 13.9 kJ/mol

FC(F)(F)C1CCNC1 + hydrogen ([H][H]) -> pyrrolidine (C1CCNC1) + fluoroform (FC(F)F); broken C-C in FC(F)(F)C1CCNC1 415.2, H-H in hydrogen ([H][H]) 435.4; formed C-H in pyrrolidine (C1CCNC1) 407.0, C-H in fluoroform (FC(F)F) 446.1; ΔH 850.6 - 853.1 = -2.5 kJ/mol